**Electron affinities of radicals (computed, gas phase, 298.15 K, ±0.5 kcal/mol)**

| radical | anion | electron affinity (kcal/mol) |
| --- | --- | --- |
| [O]Cc1cnc(F)cn1 | [O-]Cc1cnc(F)cn1 | 58.2 |
| [CH2]C(=O)N1CCCSC1 | [CH2-]C(=O)N1CCCSC1 | 40.7 |
| [O]CC#CCS | [O-]CC#CCS | 50.9 |
| OCC#CC[S] | OCC#CC[S-] | 56.0 |
| COC(=O)[CH]C=CCl | COC(=O)[CH-]C=CCl | 45.7 |